**Calculated enthalpies of isomers (gas phase, 298.15 K)**

C4H5BrFNO (±0.8 kJ/mol)

isomer,ΔH relative to the lowest isomer listed (kJ/mol)
O=C(CCF)/N=C\Br,0
O=C(CCF)/N=C/Br,7

C16H21NO2S2 (±1.3 kJ/mol)

isomer,ΔH relative to the lowest isomer listed (kJ/mol)
O=CSc1nc(C/C=C/[C@@H]2CC[C@@H]3SCCCC[C@H]23)co1,0
O=CSc1nc(C/C=C/[C@@H]2CC[C@H]3SCCCC[C@@H]23)co1,4
O=CSc1nc(C/C=C/[C@@H]2CC[C@H]3SCCCC[C@H]23)co1,11
O=CSc1nc(C/C=C/[C@@H]2CC[C@@H]3SCCCC[C@@H]23)co1,13

C11H10N2O (±1 kJ/mol)

isomer,ΔH relative to the lowest isomer listed (kJ/mol)
N#C[C@@H]1CC[C@H](c2ccncc2)C1=O,0
N#C[C@@H]1CC[C@@H](c2ccncc2)C1=O,1

C8H16O2S (±2 kJ/mol)

isomer,ΔH relative to the lowest isomer listed (kJ/mol)
CS(=O)(=O)C1CCCCCC1,0
CCOCSC1CCOCC1,66
C[C@@H](CCC1CC1)S(C)(=O)=O,83
CS(=O)(=O)CCCCC1CC1,89
C=C(C)C(CSC)(OC)OC,119